Geometry, computed (isolated molecules, Å, at the energy minimum):

**C[C@@H](C#N)[C@@H]1COC[C@@]1(/C=N/O)NC(=O)CB(O)O, C10H16BN3O5**

Rotational constants (GHz): 0.567, 0.224, 0.213

35
C10H16BN3O5
H -0.4837 1.2195 5.9894
H -0.1350 1.3918 -1.0922
H -2.3466 1.7199 -1.8837
H 1.5890 1.5191 3.0449
C 0.1293 0.9100 1.5636
C 0.9059 0.3957 -2.7207
N 1.1278 0.4439 0.7821
H -1.8533 -0.3819 -0.7445
H 0.3652 0.1574 -3.6340
C 2.2351 -0.5226 -1.1706
C 0.5312 1.6376 2.8154
O -1.0531 0.7562 1.2503
O 1.8841 -0.6090 -2.5264
H 2.7859 -1.4156 -0.8958
H 1.3909 1.3708 -2.8357
O 0.1512 1.4331 5.3019
H -1.8630 0.7626 2.9674
O 0.2944 -3.8702 0.3167
H -0.6144 -1.7145 0.5493
C -1.3415 -1.4650 -2.4453
H -1.7991 1.0632 -3.4348
H 0.8254 -4.6108 0.0151
H -3.2383 0.4043 -2.6603
C -2.2471 0.8110 -2.4746
N 0.9795 -2.7719 -0.1979
B -0.3840 1.2677 4.0625
N -1.3346 -2.4451 -3.0594
C -1.3837 -0.1948 -1.7092
O -1.6563 0.8372 3.9122
H 2.0685 0.5143 1.1302
C 0.0193 0.3793 -1.4603
C 0.3344 -1.6988 0.0208
H 2.8442 0.3741 -0.9867
C 0.9048 -0.3717 -0.4129
H 0.3675 2.7030 2.6228

**C[C@@H](C#N)N1CCC[C@H](C=O)C1, C9H14N2O**

Rotational constants (GHz): 1.660, 0.630, 0.552

26
C9H14N2O
C 0.4913 -1.6306 -1.3836
H -0.0727 2.4619 1.8390
H 1.5669 2.5757 2.4608
H 2.2332 0.5167 1.3608
O -0.8264 0.7141 -3.1912
C 0.9646 2.2127 1.6305
C -1.1425 0.9201 -2.0463
C 0.9828 -1.1831 -0.0178
H -1.3612 -1.7402 -2.4902
C -1.4958 -0.1537 -1.0419
H 0.6265 -1.8797 0.7580
C -1.0272 -1.5363 -1.4745
N 0.3262 -0.5803 3.6126
H 1.2758 2.7111 0.7155
C 0.7219 -0.0033 2.6910
H -2.5892 -0.1317 -0.9636
H 0.9430 -0.9999 -2.1489
H -1.4821 -2.2792 -0.8155
C 1.1650 0.7115 1.4645
H -1.2174 1.9565 -1.6641
C -0.9300 0.2239 0.3206
H -1.3249 -0.4575 1.0884
H 0.8178 -2.6550 -1.5630
H 2.0729 -1.1870 0.0097
N 0.5285 0.1797 0.2685
H -1.2469 1.2339 0.5805

**C[C@@H](C#N)O[C@@H]1CN(/C=N/O)[C@H](S(C)(=O)=O)N1CCN, C10H19N5O4S**

Rotational constants (GHz): 0.360, 0.246, 0.187

39
C10H19N5O4S
N 1.4001 -0.2684 -1.0975
H 1.5553 2.6638 1.8998
C 2.6999 -0.1060 -1.5112
H -3.6110 1.4445 -1.9012
H 1.5864 -1.0152 0.8818
H 0.0979 -2.7465 1.9643
H -1.1436 -2.9199 4.1223
H -0.9918 -1.8554 -0.3814
O 2.1482 2.7453 -0.9475
C -2.5999 1.6003 -1.5230
C -0.8523 -2.2208 2.1084
C 1.3531 1.7560 1.3357
C 1.0739 -1.2231 -0.0631
C -2.0109 0.2201 -1.2834
N 3.6065 -0.8606 -1.0174
H 1.3564 -2.2242 -0.3846
N -2.7536 -3.7347 1.0813
H -1.8813 -0.2857 -2.2487
H -2.6796 2.1191 -0.5668
H 2.2435 1.1343 1.2854
O 4.8344 -0.5908 -1.6602
H 2.8966 0.6510 -2.2602
O -0.1751 3.1982 -0.1993
H 5.4349 -1.1847 -1.2069
N -1.8299 2.3758 -2.4993
C -1.0911 -1.9761 3.5846
C -0.4377 -1.0368 0.0920
C 0.4070 0.7682 -1.1618
N -0.7559 0.2169 -0.5301
H -2.7181 -0.3559 -0.6858
H 0.2122 1.1254 -2.1766
H -2.4408 2.8029 -3.1784
C -1.9171 -3.0795 1.5377
H -0.2736 -1.3801 3.9818
H -1.3301 3.1184 -2.0293
H 0.5004 1.2247 1.7519
O -0.8350 -0.9674 1.4611
H -2.0249 -1.4361 3.7191
S 0.9468 2.3029 -0.2935

**C[C@@H](C#N)O[C@@H]1CN(/C=N\O)[C@@H](S(C)(=O)=O)N1CCN, C10H19N5O4S**

Rotational constants (GHz): 0.377, 0.259, 0.180

39
C10H19N5O4S
C 1.4806 -0.4693 0.9051
H 2.3207 4.1107 -0.1440
H -1.1807 -4.7698 0.4810
H -2.7986 1.5342 -3.3243
C -1.3638 -3.6979 0.4607
H 1.2789 -1.1946 -1.1631
H 0.7181 -3.1682 0.5787
O 0.0791 3.6415 1.5700
H 1.4543 -1.3055 1.5961
C 2.0588 3.0614 -0.0308
N 0.4779 -3.7502 -2.5028
C -0.0701 1.2817 0.4607
H 2.2518 2.5138 -0.9484
C 0.2052 -3.4229 -1.4277
H -0.5678 1.2508 2.9811
H -2.2192 -3.4952 -0.1789
H -2.4545 1.3804 -1.0029
H -2.3632 -0.3704 -1.1403
H 2.5199 -0.2274 0.6834
O -0.3674 3.5411 -0.8725
H -1.5800 -3.3490 1.4671
S 0.3238 3.0493 0.2866
H -2.6579 -0.0746 -3.5258
H 2.6791 -0.2825 4.3448
C 0.3779 0.7633 2.7853
C 0.6898 -0.7423 -0.3619
N 1.0217 0.3869 3.8241
O -0.4416 -1.5864 -0.0826
H 2.5744 2.6256 0.8200
C -2.1380 0.5637 -1.6521
N -2.9350 0.6421 -2.8676
H -1.1300 1.2958 0.7526
N 0.2398 0.5527 -0.7419
H -0.4282 1.6085 -2.4125
C -0.1459 -2.9639 -0.0628
N 0.7655 0.6790 1.4670
O 2.2947 -0.1314 3.4794
C -0.6341 0.6620 -1.9135
H -0.3361 -0.1432 -2.5876

**C[C@@H](C#N)O[C@@H]1CN(/C=N\O)[C@H](S(C)(=O)=O)N1CCN, C10H19N5O4S**

Rotational constants (GHz): 0.384, 0.317, 0.231

39
C10H19N5O4S
N -2.9270 -0.5982 -0.2907
C 0.1686 0.7562 2.4647
C 2.8207 1.2133 -1.5439
H 0.8724 -0.2090 -2.5462
H -0.5295 -1.3729 4.0218
C 0.6362 0.2032 -1.5494
H -1.2889 -0.1841 1.3093
H 0.0962 2.5434 0.1341
H -1.9342 -0.3372 3.7132
C -2.2442 -1.8685 -0.5284
H 1.1695 -2.2851 -0.0042
H 2.6358 1.3764 -2.5962
H -3.8619 -0.7622 0.0573
C -0.9677 -1.6496 -1.3237
O -1.6298 1.1045 -2.5616
H -3.0098 -0.0814 -1.1592
O 0.3041 -1.4720 1.5582
H -2.8468 -2.5929 -1.0872
N 0.6959 1.7371 2.7774
C -0.5572 -0.4709 2.0682
H 2.9952 -0.8910 0.0282
S -0.4256 1.6313 -1.9709
N 3.9480 1.6375 -1.1163
H -1.3110 3.3007 -0.6693
C 2.0886 -0.3318 0.2571
N -0.0459 -0.7149 -0.6858
H -1.2336 -1.2448 -2.2986
C -0.8205 2.3618 -0.4206
C 0.8760 -1.2678 0.2728
H -2.0037 -2.3235 0.4342
C -1.2578 -1.0677 3.2743
H 4.9088 1.9016 0.4541
H -1.8276 -1.9379 2.9571
O 0.3889 2.5325 -2.7343
O 4.0612 1.4875 0.2812
H -1.4969 1.6961 0.1080
H -0.4736 -2.6164 -1.4794
N 1.7972 0.6297 -0.8139
H 2.2299 0.1670 1.2085

**C[C@@H](C#N)O[C@H]1CN(/C=N/O)[C@@H](S(C)(=O)=O)N1CCN, C10H19N5O4S**

Rotational constants (GHz): 0.412, 0.242, 0.198

39
C10H19N5O4S
H 1.8152 -1.3940 1.6167
C 2.0408 1.0402 -1.2883
H 3.3986 1.0806 5.0089
H 1.8153 2.4039 2.4263
H -0.4846 1.9729 1.3031
O -0.1311 2.4518 -1.5721
H 2.8565 0.8883 -0.5899
O 0.5077 -1.7894 -0.3825
H -1.0086 -1.3162 -1.7101
N -2.0506 -3.9965 -0.4730
C 1.7896 1.3262 2.5434
N 2.3637 0.7077 3.5028
C -0.1395 -1.1411 0.7035
H -0.2415 -3.0252 -3.3735
C 0.4190 -2.6916 -2.5763
H 1.5387 0.1030 -1.5124
S 0.8715 2.1570 -0.5836
H 2.3860 1.5294 -2.1963
C 0.0950 1.2019 0.7769
C 0.9045 -0.8172 1.7577
O 2.9935 1.6455 4.3486
H -2.4603 2.1893 -0.4784
H -1.6549 1.0739 -2.2670
H -3.8734 1.1418 -0.4372
C -0.3939 -2.1714 -1.4098
C -2.7953 1.1557 -0.6018
H -0.9188 -1.8020 1.0878
N -0.7253 0.1231 0.3189
N 1.1445 0.6042 1.5644
H 1.0430 -3.5238 -2.2589
H -3.2361 0.8931 -2.5757
C -1.3204 -3.2087 -0.9018
H 0.5243 -1.0069 2.7643
H -2.4245 0.6671 1.4615
H 1.0546 -1.8948 -2.9559
O 1.5749 3.2388 0.0488
H -2.6039 -0.7213 0.3765
N -2.5018 0.6303 -1.9333
C -2.1724 0.2746 0.4676